Electron affinities of radicals (calculated, isolated molecules, 298.15 K, ±0.6 kcal/mol)

radical	anion	electron affinity (kcal/mol)
[CH2]C(=O)ON1CC(C(C)=O)CC1=O	[CH2-]C(=O)ON1CC(C(C)=O)CC1=O	59.3
CC(=O)ON1C[C](C(C)=O)CC1=O	CC(=O)ON1C[C-](C(C)=O)CC1=O	51.1
[CH2]C(=O)C1CC(=O)N(OC(C)=O)C1	[CH2-]C(=O)C1CC(=O)N(OC(C)=O)C1	60.1
CC(=O)ON1CC(C(C)=O)[CH]C1=O	CC(=O)ON1CC(C(C)=O)[CH-]C1=O	57.8
[CH2]C(=O)ON1CC(C(N)=O)CC1=O	[CH2-]C(=O)ON1CC(C(N)=O)CC1=O	64.9
CC(=O)ON1C[C](C(N)=O)CC1=O	CC(=O)ON1C[C-](C(N)=O)CC1=O	46.9
CC(=O)ON1CC(C([NH])=O)CC1=O	CC(=O)ON1CC(C([NH-])=O)CC1=O	81.1
CC(=O)ON1CC(C(N)=O)[CH]C1=O	CC(=O)ON1CC(C(N)=O)[CH-]C1=O	60.2
[CH2]C(=O)ON1CC(C=O)CC1=O	[CH2-]C(=O)ON1CC(C=O)CC1=O	58.3
CC(=O)ON1C[C](C=O)CC1=O	CC(=O)ON1C[C-](C=O)CC1=O	54.1
CC(=O)ON1CC(C=O)[CH]C1=O	CC(=O)ON1CC(C=O)[CH-]C1=O	62.2
[CH2]C(=O)ON1CC(CN)CC1=O	[CH2-]C(=O)ON1CC(CN)CC1=O	57.2
CC(=O)ON1CC(C[NH])CC1=O	CC(=O)ON1CC(C[NH-])CC1=O	31.0
CC(=O)ON1CC(CN)[CH]C1=O	CC(=O)ON1CC(CN)[CH-]C1=O	48.7
[CH2]C(=O)ON1CC(CO)CC1=O	[CH2-]C(=O)ON1CC(CO)CC1=O	61.6
CC(=O)ON1CC(C[O])CC1=O	CC(=O)ON1CC(C[O-])CC1=O	55.2
CC(=O)ON1CC(CO)[CH]C1=O	CC(=O)ON1CC(CO)[CH-]C1=O	53.5
[CH2]C(=O)ON1CC(Cc2ccccc2)CC1=O	[CH2-]C(=O)ON1CC(Cc2ccccc2)CC1=O	54.4
CC(=O)ON1CC(Cc2ccccc2)[CH]C1=O	CC(=O)ON1CC(Cc2ccccc2)[CH-]C1=O	53.2